Bond dissociation enthalpy by substituent (computed, gas phase, 298.15 K, ±0.5 kcal/mol)

substituent: molecule | product | bond dissociation enthalpy (kcal/mol)
- vinyl: C=CC(O)C(=O)OCC(C)C | C=C[C](O)C(=O)OCC(C)C + [H] | 73.0
- formyl: CC(C)COC(=O)C(O)C=O | CC(C)COC(=O)[C](O)C=O + [H] | 76.4
- ethynyl: C#CC(O)C(=O)OCC(C)C | C#C[C](O)C(=O)OCC(C)C + [H] | 76.6
- acetyl: CC(=O)C(O)C(=O)OCC(C)C | CC(=O)[C](O)C(=O)OCC(C)C + [H] | 77.5
- phenyl: CC(C)COC(=O)C(O)c1ccccc1 | CC(C)COC(=O)[C](O)c1ccccc1 + [H] | 77.8
- carbamoyl: CC(C)COC(=O)C(O)C(N)=O | CC(C)COC(=O)[C](O)C(N)=O + [H] | 78.0
- amino: CC(C)COC(=O)C(N)O | CC(C)COC(=O)[C](N)O + [H] | 79.5
- acetamido: CC(=O)NC(O)C(=O)OCC(C)C | CC(=O)N[C](O)C(=O)OCC(C)C + [H] | 79.6
- cyclopropyl: CC(C)COC(=O)C(O)C1CC1 | CC(C)COC(=O)[C](O)C1CC1 + [H] | 81.2
- dimethylamino: CC(C)COC(=O)C(O)N(C)C | CC(C)COC(=O)[C](O)N(C)C + [H] | 81.6
- methylthio: CSC(O)C(=O)OCC(C)C | CS[C](O)C(=O)OCC(C)C + [H] | 82.0
- cyano: CC(C)COC(=O)C(O)C#N | CC(C)COC(=O)[C](O)C#N + [H] | 82.3
- methyl: CC(C)COC(=O)C(C)O | C[C](O)C(=O)OCC(C)C + [H] | 82.4
- mercapto: CC(C)COC(=O)C(O)S | CC(C)COC(=O)[C](O)S + [H] | 82.8
- methoxycarbonyl: COC(=O)C(O)C(=O)OCC(C)C | COC(=O)[C](O)C(=O)OCC(C)C + [H] | 82.9
- hydroxy: CC(C)COC(=O)C(O)O | CC(C)COC(=O)[C](O)O + [H] | 82.9
- ethyl: CCC(O)C(=O)OCC(C)C | CC[C](O)C(=O)OCC(C)C + [H] | 83.1
- isopropyl: CC(C)COC(=O)C(O)C(C)C | CC(C)COC(=O)[C](O)C(C)C + [H] | 84.1
- benzyl: CC(C)COC(=O)C(O)Cc1ccccc1 | CC(C)COC(=O)[C](O)Cc1ccccc1 + [H] | 84.2
- carboxy: CC(C)COC(=O)C(O)C(=O)O | CC(C)COC(=O)[C](O)C(=O)O + [H] | 84.2
- tert-butyl: CC(C)COC(=O)C(O)C(C)(C)C | CC(C)COC(=O)[C](O)C(C)(C)C + [H] | 84.3
- aminomethyl: CC(C)COC(=O)C(O)CN | CC(C)COC(=O)[C](O)CN + [H] | 84.7
- H: CC(C)COC(=O)CO | CC(C)COC(=O)[CH]O + [H] | 84.8
- methoxy: COC(O)C(=O)OCC(C)C | CO[C](O)C(=O)OCC(C)C + [H] | 86.4
- hydroxymethyl: CC(C)COC(=O)C(O)CO | CC(C)COC(=O)[C](O)CO + [H] | 86.4
- trifluoromethyl: CC(C)COC(=O)C(O)C(F)(F)F | CC(C)COC(=O)[C](O)C(F)(F)F + [H] | 88.0
- chloro: CC(C)COC(=O)C(O)Cl | CC(C)COC(=O)[C](O)Cl + [H] | 89.9
- acetoxy: CC(=O)OC(O)C(=O)OCC(C)C | CC(=O)O[C](O)C(=O)OCC(C)C + [H] | 90.0
- nitro: CC(C)COC(=O)C(O)[N+](=O)[O-] | CC(C)COC(=O)[C](O)[N+](=O)[O-] + [H] | 90.2
- methylsulfonyl: CC(C)COC(=O)C(O)S(C)(=O)=O | CC(C)COC(=O)[C](O)S(C)(=O)=O + [H] | 90.6
- fluoro: CC(C)COC(=O)C(O)F | CC(C)COC(=O)[C](O)F + [H] | 91.8
- bromo: CC(C)COC(=O)C(O)Br | CC(C)COC(=O)[C](O)Br + [H] | 91.8